Calculated enthalpies of homolysis (isolated molecules, 298.15 K, ±2 kJ/mol)

C#CCC1CN1C#C:

bond  radicals formed                        enthalpy of homolysis (kJ/mol)
C-C   C#C[CH2] + C#CN1[CH]C1                 357
C-H   C#C[CH]C1CN1C#C + [H] (hydrogen atom)  365
C-H   C#CC[C]1CN1C#C + [H] (hydrogen atom)   436
C-H   C#CCC1[CH]N1C#C + [H] (hydrogen atom)  440
C-N   C#CCC1C[N]1 + [C]#C                    465
C-C   [C]#C + C#CN1CC1[CH2]                  509
C-H   [C]#CN1CC1CC#C + [H] (hydrogen atom)   516
C-H   [C]#CCC1CN1C#C + [H] (hydrogen atom)   557

CC(C)c1cc(C(=O)O)nc(O)n1:

bond  radicals formed                                     enthalpy of homolysis (kJ/mol)
C-C   [CH3] (methyl radical) + C[CH]c1cc(C(=O)O)nc(O)n1   324
C-H   C[C](C)c1cc(C(=O)O)nc(O)n1 + [H] (hydrogen atom)    359
C-C   C[CH]C (isopropyl radical) + O=C(O)c1c[c]nc(O)n1    422
C-C   CC(C)c1c[c]nc(O)n1 + O=[C]O                         423
C-H   [CH2]C(C)c1cc(C(=O)O)nc(O)n1 + [H] (hydrogen atom)  428
O-H   CC(C)c1cc(C(=O)O)nc([O])n1 + [H] (hydrogen atom)    436
C-O   CC(C)c1cc([C]=O)nc(O)n1 + [OH] (hydroxyl radical)   474
O-H   CC(C)c1cc(C([O])=O)nc(O)n1 + [H] (hydrogen atom)    474
C-H   CC(C)c1[c]c(C(=O)O)nc(O)n1 + [H] (hydrogen atom)    494
C-O   CC(C)c1cc(C(=O)O)n[c]n1 + [OH] (hydroxyl radical)   496

CC(C)(C)NC(OC(F)CCO)n1nnc(C(=O)O)n1:

bond  radicals formed                                                   enthalpy of homolysis (kJ/mol)
C-O   CC(C)(C)N[CH]n1nnc(C(=O)O)n1 + [O]C(F)CCO                         316
C-C   [CH3] (methyl radical) + C[C](C)NC(OC(F)CCO)n1nnc(C(=O)O)n1       352
C-N   CC(C)(C)[NH] + O=C(O)c1nnn([CH]OC(F)CCO)n1                        365
C-C   [CH2]C(F)OC(NC(C)(C)C)n1nnc(C(=O)O)n1 + [CH2]O                    374
C-N   C[C](C)C (tert-butyl radical) + [NH]C(OC(F)CCO)n1nnc(C(=O)O)n1    377
C-H   CC(C)(C)NC(OC(F)C[CH]O)n1nnc(C(=O)O)n1 + [H] (hydrogen atom)      392
C-H   CC(C)(C)N[C](OC(F)CCO)n1nnc(C(=O)O)n1 + [H] (hydrogen atom)       395
C-O   [CH2]CC(F)OC(NC(C)(C)C)n1nnc(C(=O)O)n1 + [OH] (hydroxyl radical)  396
C-O   CC(C)(C)NC([O])n1nnc(C(=O)O)n1 + OCC[CH]F                         400
C-C   CC(C)(C)NC(O[CH]F)n1nnc(C(=O)O)n1 + [CH2]CO                       408
N-H   CC(C)(C)[N]C(OC(F)CCO)n1nnc(C(=O)O)n1 + [H] (hydrogen atom)       418
C-H   CC(C)(C)NC(O[C](F)CCO)n1nnc(C(=O)O)n1 + [H] (hydrogen atom)       421
C-H   CC(C)(C)NC(OC(F)[CH]CO)n1nnc(C(=O)O)n1 + [H] (hydrogen atom)      428
C-H   [CH2]C(C)(C)NC(OC(F)CCO)n1nnc(C(=O)O)n1 + [H] (hydrogen atom)     429
C-N   CC(C)(C)N[CH]OC(F)CCO + O=C(O)C1=N[N]N=N1                         430
O-H   CC(C)(C)NC(OC(F)CC[O])n1nnc(C(=O)O)n1 + [H] (hydrogen atom)       443
C-C   CC(C)(C)NC(OC(F)CCO)n1n[c]nn1 + O=[C]O                            457
C-O   CC(C)(C)NC(OC(F)CCO)n1nnc([C]=O)n1 + [OH] (hydroxyl radical)      458
O-H   CC(C)(C)NC(OC(F)CCO)n1nnc(C([O])=O)n1 + [H] (hydrogen atom)       463
C-F   CC(C)(C)NC(O[CH]CCO)n1nnc(C(=O)O)n1 + [F] (fluorine atom)         497